Bonds broken and formed (computed, isolated molecules, 298.15 K, bond dissociation enthalpies in kJ/mol, ±2 kJ/mol):

CN(CS(C)=O)[N+](=O)[O-] + chlorine (ClCl) → CN(CS(=O)CCl)[N+](=O)[O-] + hydrogen chloride (Cl)
Broken: C-H in CN(CS(C)=O)[N+](=O)[O-] 422.9, Cl-Cl in chlorine (ClCl) 242.0
Formed: C-Cl in CN(CS(=O)CCl)[N+](=O)[O-] 330.9, H-Cl in hydrogen chloride (Cl) 431.1
ΔH = 664.9 - 762.0 = -97.1 kJ/mol